Distorted molecules: calculated positions (Å) and forces (meV/Å, ±9); atoms in the order of the SMILES, hydrogens last

N#C[C@H]1CC[C@@H]([C@@H]2CO2)CC1

Energy above the relaxed shape: 2113 meV

atom x y z Fx Fy Fz
N1 2.956 -2.043 -0.773 -2728 6505 4111
C2 2.568 -1.023 -0.147 3764 -7111 -4693
C3 2.236 0.224 0.493 -4798 -1575 -2498
C4 1.466 1.098 -0.687 -248 -167 6013
C5 0.200 0.526 -1.085 -599 -4048 -1655
C6 -0.751 0.158 0.067 408 -511 -540
C7 -1.999 -0.422 -0.482 1222 -3310 -1082
C8 -3.208 0.274 -0.764 -2233 1944 -3017
O9 -3.084 -0.447 0.404 -1024 -506 1555
C10 -0.160 -0.757 1.177 4930 -55 -5994
C11 1.219 -0.164 1.602 -964 1617 588
H12 3.071 0.706 0.828 2030 1276 1023
H13 2.141 1.271 -1.400 2380 776 -2968
H14 1.199 2.002 -0.138 469 501 -184
H15 0.408 -0.461 -1.677 -309 1354 955
H16 -0.245 1.140 -1.850 -607 456 31
H17 -1.047 1.051 0.527 -441 1639 903
H18 -1.896 -1.451 -0.995 165 1653 621
H19 -3.947 -0.075 -1.598 1386 255 1737
H20 -3.234 1.379 -0.685 67 -647 239
H21 0.158 -1.722 0.625 -926 960 949
H22 -0.826 -0.949 1.892 -2312 -604 3038
H23 1.011 0.786 2.094 -48 126 377
H24 1.689 -0.790 2.325 412 -529 490

C=CC(=O)OCc1ccco1

Energy above the relaxed shape: 236 meV

atom x y z Fx Fy Fz
C1 2.418 -2.657 -1.320 879 446 1474
C2 2.261 -1.737 -0.336 1343 -635 -1478
C3 0.928 -1.401 0.105 -531 987 894
O4 -0.109 -1.873 -0.245 -1026 -1020 -742
O5 0.973 -0.415 1.009 247 697 975
C6 -0.296 0.025 1.577 -158 -890 -775
C7 -0.971 0.985 0.697 -560 581 -848
C8 -1.864 0.845 -0.360 1863 830 2050
C9 -2.079 2.149 -0.824 -687 1325 -501
C10 -1.354 3.012 -0.052 -70 -665 9
O11 -0.643 2.320 0.889 -665 -677 -610
H12 1.558 -3.206 -1.627 -439 -202 -446
H13 3.412 -2.978 -1.651 -529 325 7
H14 3.083 -1.150 0.077 -260 -331 -136
H15 -0.069 0.480 2.518 341 158 445
H16 -0.948 -0.844 1.718 285 153 -5
H17 -2.247 -0.063 -0.702 -469 -1070 -459
H18 -2.778 2.446 -1.600 322 -37 153
H19 -1.287 4.082 -0.022 114 25 -6

C=C(C)[C@@H]1C(=O)OC[C@@H]1Cc1ccccc1

Energy above the relaxed shape: 285 meV

atom x y z Fx Fy Fz
C1 -0.814 3.460 0.631 -225 -54 -127
C2 -1.442 2.292 0.775 787 -497 772
C3 -2.701 1.906 0.132 -1309 3813 -2710
C4 -0.932 1.161 1.623 320 31 247
C5 0.255 1.438 2.536 0 -130 -14
O6 0.556 2.447 3.101 18 50 22
O7 0.980 0.298 2.674 29 21 7
C8 0.368 -0.770 1.932 -6 -29 30
C9 -0.464 -0.089 0.854 13 18 3
C10 0.374 0.268 -0.378 -28 -36 -11
C11 0.873 -0.953 -1.101 8 21 2
C12 -0.005 -1.730 -1.857 11 -33 -10
C13 0.437 -2.876 -2.507 -34 32 1
C14 1.770 -3.262 -2.411 1 -20 -2
C15 2.654 -2.497 -1.662 -17 38 9
C16 2.207 -1.349 -1.012 -10 -24 -9
H17 0.096 3.688 1.160 21 -24 27
H18 -1.232 4.221 -0.014 -26 12 -20
H19 -3.046 2.824 -0.551 621 -1815 1309
H20 -3.525 1.779 0.793 -475 -447 788
H21 -2.640 1.105 -0.564 210 -990 -290
H22 -1.739 0.847 2.299 21 25 -24
H23 -0.253 -1.354 2.614 14 17 -20
H24 1.163 -1.398 1.541 -4 5 4
H25 -1.300 -0.722 0.557 -6 -1 -3
H26 1.216 0.893 -0.074 25 9 12
H27 -0.233 0.874 -1.053 4 6 -5
H28 -1.042 -1.430 -1.944 -2 0 -2
H29 -0.257 -3.463 -3.094 12 2 5
H30 2.116 -4.151 -2.919 3 -7 -2
H31 3.692 -2.787 -1.586 17 -6 3
H32 2.900 -0.752 -0.435 10 8 7